Bond strengths (computed, isolated molecules, 298.15 K, ±2 kJ/mol)

CC(=O)Oc1cccc(S)n1

bond: radicals formed; bond dissociation enthalpy (kJ/mol)
C-H: CC(=O)Oc1[c]ccc(S)n1 + [H] (hydrogen atom); 480
C-H: CC(=O)Oc1cc[c]c(S)n1 + [H] (hydrogen atom); 480
C-H: CC(=O)Oc1c[c]cc(S)n1 + [H] (hydrogen atom); 472
C-H: [CH2]C(=O)Oc1cccc(S)n1 + [H] (hydrogen atom); 413
C-O: CC([O])=O + Sc1ccc[c]n1; 413
C-C: [CH3] (methyl radical) + O=[C]Oc1cccc(S)n1; 387
S-H: CC(=O)Oc1cccc([S])n1 + [H] (hydrogen atom); 359
C-S: CC(=O)Oc1ccc[c]n1 + [SH] (sulfanyl radical); 358
C-O: C[C]=O (acetyl radical) + [O]c1cccc(S)n1; 328

NC(O)(COc1ccccc1)C(F)F

C-F: NC(O)([CH]F)COc1ccccc1 + [F] (fluorine atom); 506
C-H: NC(O)(COc1cc[c]cc1)C(F)F + [H] (hydrogen atom); 476
C-H: NC(O)(COc1[c]cccc1)C(F)F + [H] (hydrogen atom); 472
C-H: NC(O)(COc1c[c]ccc1)C(F)F + [H] (hydrogen atom); 472
O-H: NC([O])(COc1ccccc1)C(F)F + [H] (hydrogen atom); 455
N-H: [NH]C(O)(COc1ccccc1)C(F)F + [H] (hydrogen atom); 438
C-H: NC(O)(COc1ccccc1)[C](F)F + [H] (hydrogen atom); 431
C-O: NC(O)(C[O])C(F)F + [c]1ccccc1 (phenyl radical); 425
C-H: NC(O)([CH]Oc1ccccc1)C(F)F + [H] (hydrogen atom); 410
C-O: N[C](COc1ccccc1)C(F)F + [OH] (hydroxyl radical); 388
C-C: N[C](O)COc1ccccc1 + F[CH]F; 374
C-N: [NH2] (amino radical) + O[C](COc1ccccc1)C(F)F; 371
C-C: N[C](O)C(F)F + [CH2]Oc1ccccc1; 352
C-O: [CH2]C(N)(O)C(F)F + [O]c1ccccc1 (phenoxy radical); 285

O=[N+]([O-])OCC1CO1

C-H: O=[N+]([O-])OCC1[CH]O1 + [H] (hydrogen atom); 434
C-H: O=[N+]([O-])OC[C]1CO1 + [H] (hydrogen atom); 432
C-H: O=[N+]([O-])O[CH]C1CO1 + [H] (hydrogen atom); 406
C-C: [CH2]O[N+](=O)[O-] + [CH]1CO1; 396
C-O: [O][N+](=O)[O-] + [CH2]C1CO1; 330
N-O: O=[N+][O-] + [O]CC1CO1; 171

Clc1coc(Br)n1

C-H: Clc1[c]oc(Br)n1 + [H] (hydrogen atom); 516
C-Cl: [Cl] (chlorine atom) + Brc1n[c]co1; 418
C-Br: Clc1co[c]n1 + [Br] (bromine atom); 352

CP(C)COS(=O)(=O)O

O-H: CP(C)COS([O])(=O)=O + [H] (hydrogen atom); 455
C-H: [CH2]P(C)COS(=O)(=O)O + [H] (hydrogen atom); 414
C-H: CP(C)[CH]OS(=O)(=O)O + [H] (hydrogen atom); 407
O-S: CP(C)CO[S](=O)=O + [OH] (hydroxyl radical); 388
C-O: [CH2]P(C)C + [O]S(=O)(=O)O; 352
O-S: CP(C)C[O] + O=[S](=O)O; 324
C-P: [CH3] (methyl radical) + C[P]COS(=O)(=O)O; 319
C-P: C[P]C + [CH2]OS(=O)(=O)O; 310

C=CCC[SiH2]C(C)(C)C

C-H: [CH]=CCC[SiH2]C(C)(C)C + [H] (hydrogen atom); 464
C-H: C=[C]CC[SiH2]C(C)(C)C + [H] (hydrogen atom); 449
C-H: [CH2]C(C)(C)[SiH2]CCC=C + [H] (hydrogen atom); 414
C-C: [CH]=C (vinyl radical) + [CH2]C[SiH2]C(C)(C)C; 409
C-H: C=CC[CH][SiH2]C(C)(C)C + [H] (hydrogen atom); 405
Si-H: C=CCC[SiH]C(C)(C)C + [H] (hydrogen atom); 391
C-Si: [CH2]CC=C + CC(C)(C)[SiH2]; 365
C-C: C=CCC[SiH2][C](C)C + [CH3] (methyl radical); 346
C-H: C=C[CH]C[SiH2]C(C)(C)C + [H] (hydrogen atom); 346
C-Si: C=CCC[SiH2] + C[C](C)C (tert-butyl radical); 340
C-C: [CH2]C=C (allyl radical) + [CH2][SiH2]C(C)(C)C; 299

COc1cc(O)no1

C-H: COc1[c]c(O)no1 + [H] (hydrogen atom); 514
C-O: COc1c[c]no1 + [OH] (hydroxyl radical); 490
C-O: C[O] (methoxy radical) + Oc1c[c]on1; 459
C-H: [CH2]Oc1cc(O)no1 + [H] (hydrogen atom); 418
O-H: COc1cc([O])no1 + [H] (hydrogen atom); 381
C-O: [CH3] (methyl radical) + [O]c1cc(O)no1; 233

CSC(=O)Cc1ccc(F)cc1

C-F: CSC(=O)Cc1cc[c]cc1 + [F] (fluorine atom); 530
C-H: CSC(=O)Cc1c[c]c(F)cc1 + [H] (hydrogen atom); 482
C-H: CSC(=O)Cc1[c]cc(F)cc1 + [H] (hydrogen atom); 474
C-C: [CH2]C(=O)SC + Fc1cc[c]cc1; 411
C-H: [CH2]SC(=O)Cc1ccc(F)cc1 + [H] (hydrogen atom); 400
C-H: CSC(=O)[CH]c1ccc(F)cc1 + [H] (hydrogen atom); 349
C-S: [CH3] (methyl radical) + O=C([S])Cc1ccc(F)cc1; 327
C-S: C[S] + O=[C]Cc1ccc(F)cc1; 316
C-C: CS[C]=O + [CH2]c1ccc(F)cc1; 295